Isomers (calculated, isolated molecules, 298.15 K)

**C8H12N2O (±0.02 eV)**

isomer,ΔH relative to the lowest isomer listed (eV)
CC(C)(C)c1cc(C=O)n[nH]1,0.000
CN(C)c1ccncc1CO,0.362
C=C[C@@](N)(C#N)CCC(C)=O,0.420
c1n[nH]c2c1CCCOCC2,0.461
CN(C)C/C=C/C(=O)CC#N,1.046
CC(C)c1cc([C@@H]2CO2)[nH]n1,1.151

**C9H8O4S (±0.01 eV)**

isomer,ΔH relative to the lowest isomer listed (eV)
O=C(O)[C@@H]1COC(=O)[C@H]1c1cccs1,0.000
O=C(O)[C@H]1COC(=O)[C@H]1c1cccs1,0.032

**C12H13Cl3N4O4 (±0.014 eV)**

isomer,ΔH relative to the lowest isomer listed (eV)
CO[C@@](Cl)(NC(C)=O)C(=O)Nc1c(C)c(/C=N/O)nc(Cl)c1Cl,0.000
CO[C@@](Cl)(NC(C)=O)C(=O)Nc1c(C)c(/C=N\O)nc(Cl)c1Cl,0.048

**C4H7BrOS (±0.007 eV)**

isomer,ΔH relative to the lowest isomer listed (eV)
C[S@@](=O)/C=C/CBr,0.000
C[S@@](=O)/C=C\CBr,0.091